Proton affinities of CON1CCCCC1, calculated (isolated molecules, 298.15 K, from a machine-learned potential, ±0.5 kcal/mol)

ion formed	atom	proton affinity (kcal/mol)
CO[NH+]1CCCCC1	N	222.9
C[OH+]N1CCCCC1	O	194.8